# Bonds broken and formed (computed, isolated molecules, 298.15 K, bond dissociation enthalpies in kcal/mol, ±0.5 kcal/mol)

CC(=O)N1CCN(S)CC1 + C → CSN1CCN(C(C)=O)CC1 + [H][H]: ΔH 13.1 kcal/mol
  broken: S-H in CC(=O)N1CCN(S)CC1 71.1, C-H in C 104.7
  formed: S-C in CSN1CCN(C(C)=O)CC1 58.6, H-H in [H][H] 104.1

CCCC(=O)N(C)CC=O + Br → CBr + CCCC(=O)NCC=O: ΔH -3.0 kcal/mol
  broken: C-N in CCCC(=O)N(C)CC=O 90.4, Br-H in Br 87.2
  formed: C-Br in CBr 70.2, N-H in CCCC(=O)NCC=O 110.4

FC(F)(F)C1CCC(Cc2ccccc2)C1 + F → Fc1ccccc1 + CC1CCC(C(F)(F)F)C1: ΔH 11.3 kcal/mol
  broken: C-C in FC(F)(F)C1CCC(Cc2ccccc2)C1 103.2, F-H in F 136.3
  formed: C-F in Fc1ccccc1 126.6, C-H in CC1CCC(C(F)(F)F)C1 101.6

O=CCCC(=O)c1ccc(F)cc1 + [H][H] → CC=O + CC(=O)c1ccc(F)cc1: ΔH -9.1 kcal/mol
  broken: C-C in O=CCCC(=O)c1ccc(F)cc1 78.9, H-H in [H][H] 104.1
  formed: C-H in CC=O 95.3, C-H in CC(=O)c1ccc(F)cc1 96.8